## Conformers, computed (isolated molecules, atoms numbered as in the SMILES, hydrogens last, machine-learned potential, ±0.1 kcal/mol)

### COC(=O)[C@@H]1C(=O)N[C@@H]1c1ccncc1

| conformer | shape | relative energy (kcal/mol) |
| --- | --- | --- |
| 1 | C1-O2-C3-O4 -3°; O2-C3-C5-C6 22°; N8-C9-C10-C11 -9° | 0.00 |
| 2 | C1-O2-C3-O4 -2°; O2-C3-C5-C6 20°; N8-C9-C10-C11 -14° | 0.01 |
| 3 | C1-O2-C3-O4 2°; O2-C3-C5-C6 -166°; N8-C9-C10-C11 161° | 0.21 |

### COC(=O)[C@@H]1C(=O)N[C@H]1c1ccncc1

| conformer | shape | relative energy (kcal/mol) |
| --- | --- | --- |
| 1 | C1-O2-C3-O4 -3°; O2-C3-C5-C6 -97°; N8-C9-C10-C11 23° | 0.00 |
| 2 | C1-O2-C3-O4 2°; O2-C3-C5-C6 58°; N8-C9-C10-C11 26° | 1.37 |

### COC(=O)[C@@H]1NC(=O)[C@@H]1C1CCC1

| conformer | shape | relative energy (kcal/mol) |
| --- | --- | --- |
| 1 | C1-O2-C3-O4 1°; O2-C3-C5-N6 177°; C7-C9-C10-C11 66° | 0.00 |
| 2 | C1-O2-C3-O4 -1°; O2-C3-C5-N6 -5°; C7-C9-C10-C11 -39° | 0.54 |
| 3 | C1-O2-C3-O4 3°; O2-C3-C5-N6 -173°; C7-C9-C10-C11 73° | 0.73 |
| 4 | C1-O2-C3-O4 -1°; O2-C3-C5-N6 8°; C7-C9-C10-C11 75° | 1.49 |